**Calculated bond dissociation enthalpy by substituent (isolated molecules, 298.15 K, from a machine-learned potential, ±0.02 eV)**

substituent: molecule | product | bond dissociation enthalpy (eV)
dihydroxyboryl: OB(O)C1C=C(CCl)C1 | OB(O)C1[C]=C(CCl)C1 + [H] | 4.828
aminomethyl: NCC1C=C(CCl)C1 | NCC1[C]=C(CCl)C1 + [H] | 4.831
ethyl: CCC1C=C(CCl)C1 | CCC1[C]=C(CCl)C1 + [H] | 4.841
allyl: C=CCC1C=C(CCl)C1 | C=CCC1[C]=C(CCl)C1 + [H] | 4.843
H: ClCC1=CCC1 | ClCC1=[C]CC1 + [H] | 4.852
4-cyanophenyl: N#Cc1ccc(C2C=C(CCl)C2)cc1 | N#Cc1ccc(C2[C]=C(CCl)C2)cc1 + [H] | 4.869
formyl: O=CC1C=C(CCl)C1 | O=CC1[C]=C(CCl)C1 + [H] | 4.887
mercapto: SC1C=C(CCl)C1 | SC1[C]=C(CCl)C1 + [H] | 4.903